**Computed electron affinities of radicals (isolated molecules, 298.15 K, machine-learned potential, ±1.9 kJ/mol)**

radical: anion; electron affinity (kJ/mol)
[CH2]C(=O)NCOC(=O)OCF: [CH2-]C(=O)NCOC(=O)OCF; 201.9
CC(=O)[N]COC(=O)OCF: CC(=O)[N-]COC(=O)OCF; 319.7
[CH2]C(=O)NC(C)N=O: [CH2-]C(=O)NC(C)N=O; 177.5
[C]#CCOC(=O)NC: [C-]#CCOC(=O)NC; 312.0
C#CCOC(=O)[N]C: C#CCOC(=O)[N-]C; 266.4
[N-]=[N+]=NC[S]: [N-]=[N+]=NC[S-]; 249.3